# Tautomeric equilibria, calculated (isolated molecules, 298.15 K, from a machine-learned potential, ±0.03 eV)

{"tautomer_a": "CC(=O)OC(Br)CCOc1ccccc1", "tautomer_b": "C=C(O)OC(Br)CCOc1ccccc1", "delta_h_a_to_b_ev": 1.108, "delta_g_a_to_b_ev": 1.129}